# Computed electron affinities of radicals (gas phase, 298.15 K, from a machine-learned potential, ±2 kJ/mol)

| radical | anion | electron affinity (kJ/mol) |
| --- | --- | --- |
| CC(=S)O[CH]S(C)(=O)=O | CC(=S)O[CH-]S(C)(=O)=O | 237 |
| [CH2]S(=O)(=O)COC(C)=S | [CH2-]S(=O)(=O)COC(C)=S | 253 |